Enthalpies of isomers, calculated (isolated molecules, 298.15 K):

C13H17NO2S (±0.3 kcal/mol)

isomer: relative enthalpy (kcal/mol)
C=C[C@@H](C[C@@H](C=C)S(C)(=O)=O)c1ccncc1: 0.0
C=C[C@H](C[C@@H](C=C)S(C)(=O)=O)c1ccncc1: 0.5

C7H13F (±0.4 kcal/mol)

C[C@H]1CCCC[C@@H]1F: 0.0
FCCCC1CCC1: 29.6
C[C@H](CCF)C1CC1: 29.8

C11H19N5O (±0.3 kcal/mol)

C[C@H]1[C@H]([C@H](C(N)=O)N(C)c2c[nH]nn2)C[C@@H]1C: 0.0
C[C@H]1[C@H]([C@H](C(N)=O)N(C)c2c[nH]nn2)C[C@H]1C: 1.4
C[C@H]1[C@H]([C@@H](C(N)=O)N(C)c2c[nH]nn2)C[C@H]1C: 1.4
C[C@H]1[C@@H]([C@H](C(N)=O)N(C)c2c[nH]nn2)C[C@H]1C: 2.3

C18H27NO2 (±0.9 kcal/mol)

CC#C[C@@H]1CC[C@@H](C(=O)C[C@H]2CCCC[C@@H]2C(N)=O)CC1: 0.0
Cc1ccccc1/N=C/[C@H]1[C@@H](CCO)COC[C@H]1C(C)C: 8.9
CN(C)c1ccccc1CC[C@]12CCCO[C@@H]1CCCO2: 10.8
c1cc(OC[C@]23CCC[C@H]4CCCC[C@]42CCNC3)co1: 20.4

C8H14N2O (±0.5 kcal/mol)

C=C(C)NC(=O)NC1CCC1: 0.0
C=CCCNC(=O)[C@H](N)C=C: 6.5
C#CCNC(=O)NC(C)(C)C: 10.8
C=C[C@H](N)C(=O)NCC1CC1: 13.1
C#CCNC(=O)[C@H](N)C(C)C: 17.5
C#C[C@H](N)C(=O)NCC(C)C: 18.0

C7H11ClO (±0.19 kcal/mol)

C=C[C@H]1CCC[C@H](Cl)O1: 0.0
C=C[C@H]1CCC[C@@H](Cl)O1: 2.5

C6H11FO (±0.18 kcal/mol)

OC[C@H]1CCC[C@@H]1F: 0.0
OC[C@H]1CCC[C@H]1F: 0.2

C13H21N7O (±0.3 kcal/mol)

c1[nH]nnc1/N=N/[C@H]1N[C@@H]2CCN[C@@H]2[C@@H]2CCCCO[C@H]21: 0.0
c1[nH]nnc1/N=N/[C@H]1N[C@H]2CCN[C@@H]2[C@H]2CCCCO[C@@H]21: 1.3
c1[nH]nnc1/N=N/[C@H]1N[C@H]2CCN[C@@H]2[C@@H]2CCCCO[C@@H]21: 4.0
c1[nH]nnc1/N=N/[C@H]1N[C@@H]2CCN[C@H]2[C@H]2CCCCO[C@H]21: 5.7